**Conformers, calculated (gas phase, atoms numbered as in the SMILES, hydrogens last, ±0.004 eV)**

C=Cc1cnc(/C(CN(C)C)=N\c2ccccc2)[nH]1

| conformer | shape | energy above the lowest (eV) |
| --- | --- | --- |
| 1 | C1-C2-C3-C4 176°; N5-C6-C7-C8 16°; C6-C7-C8-N9 78°; C7-C8-N9-C10 81°; C7-N12-C13-C14 85° | 0.000 |
| 2 | C1-C2-C3-C4 -179°; N5-C6-C7-C8 -155°; C6-C7-C8-N9 -57°; C7-C8-N9-C10 174°; C7-N12-C13-C14 -113°; hydrogen bond N19-H···N9 2.02 Å | 0.018 |
| 3 | C1-C2-C3-C4 178°; N5-C6-C7-C8 15°; C6-C7-C8-N9 88°; C7-C8-N9-C10 -69°; C7-N12-C13-C14 85° | 0.022 |
| 4 | C1-C2-C3-C4 179°; N5-C6-C7-C8 -1°; C6-C7-C8-N9 179°; C7-C8-N9-C10 -67°; C7-N12-C13-C14 93° | 0.054 |
| 5 | C1-C2-C3-C4 -6°; N5-C6-C7-C8 15°; C6-C7-C8-N9 79°; C7-C8-N9-C10 -154°; C7-N12-C13-C14 -96° | 0.070 |

COCC(=O)C(=O)CCC(=O)O

| conformer | shape | energy above the lowest (eV) |
| --- | --- | --- |
| 1 | C1-O2-C3-C4 76°; O2-C3-C4-O5 -1°; C3-C4-C6-O7 21°; C4-C6-C8-C9 148°; C6-C8-C9-C10 -62° | 0.000 |
| 2 | C1-O2-C3-C4 -75°; O2-C3-C4-O5 -3°; C3-C4-C6-O7 25°; C4-C6-C8-C9 41°; C6-C8-C9-C10 45° | 0.007 |
| 3 | C1-O2-C3-C4 76°; O2-C3-C4-O5 -1°; C3-C4-C6-O7 29°; C4-C6-C8-C9 41°; C6-C8-C9-C10 47° | 0.011 |
| 4 | C1-O2-C3-C4 180°; O2-C3-C4-O5 2°; C3-C4-C6-O7 -26°; C4-C6-C8-C9 -42°; C6-C8-C9-C10 -46° | 0.049 |
| 5 | C1-O2-C3-C4 -171°; O2-C3-C4-O5 -123°; C3-C4-C6-O7 29°; C4-C6-C8-C9 -171°; C6-C8-C9-C10 68° | 0.063 |

N#CC[C@@H](C(=O)O)c1ccco1

| conformer | shape | energy above the lowest (eV) |
| --- | --- | --- |
| 1 | C2-C3-C4-C5 175°; C3-C4-C5-O6 5°; C4-C5-O7-H16 -179°; C3-C4-C8-C9 118° | 0.000 |
| 2 | C2-C3-C4-C5 67°; C3-C4-C5-O6 21°; C4-C5-O7-H16 -178°; C3-C4-C8-C9 124° | 0.025 |
| 3 | C2-C3-C4-C5 67°; C3-C4-C5-O6 35°; C4-C5-O7-H16 -178°; C3-C4-C8-C9 -92° | 0.026 |
| 4 | C2-C3-C4-C5 -69°; C3-C4-C5-O6 -2°; C4-C5-O7-H16 178°; C3-C4-C8-C9 -80° | 0.075 |
| 5 | C2-C3-C4-C5 -60°; C3-C4-C5-O6 134°; C4-C5-O7-H16 -180°; C3-C4-C8-C9 -112° | 0.076 |

19
N#CC[C@@H](C(=O)O)c1ccco1 conformer 1, 0.000 eV
N -1.4039 -1.9435 2.5880
C -1.0539 -0.8893 2.2687
C -0.6315 0.4431 1.8421
C -0.7545 0.5997 0.3211
C -0.4226 2.0339 -0.0529
O -0.0293 2.8712 0.7132
O -0.6337 2.2619 -1.3587
C 0.1108 -0.3570 -0.4208
C -0.1415 -1.3593 -1.2955
C 1.1319 -1.9204 -1.6364
C 2.0523 -1.2133 -0.9406
O 1.4497 -0.2510 -0.1889
H -1.2415 1.1901 2.3459
H 0.4009 0.6085 2.1442
H -1.7817 0.4115 0.0059
H -0.3919 3.1827 -1.5207
H -1.1107 -1.6617 -1.6497
H 1.3293 -2.7408 -2.3022
H 3.1218 -1.2663 -0.8627

19
N#CC[C@@H](C(=O)O)c1ccco1 conformer 2, 0.025 eV
N 2.9804 2.2418 -1.9235
C 2.2675 1.8562 -1.0997
C 1.3242 1.3651 -0.0962
C 0.3901 0.2989 -0.6801
C 1.1834 -0.9503 -1.0298
O 2.2515 -1.2367 -0.5646
O 0.5248 -1.7136 -1.9169
C -0.6991 -0.0454 0.2763
C -2.0518 -0.0298 0.1899
C -2.5380 -0.4790 1.4606
C -1.4417 -0.7312 2.2134
O -0.3063 -0.4722 1.5087
H 0.7338 2.2035 0.2693
H 1.8800 0.9425 0.7382
H -0.0824 0.6623 -1.5917
H 1.0716 -2.4955 -2.0681
H -2.6280 0.2588 -0.6711
H -3.5617 -0.5961 1.7667
H -1.2982 -1.0794 3.2188

19
N#CC[C@@H](C(=O)O)c1ccco1 conformer 3, 0.026 eV
N 0.7140 -1.7408 3.7305
C 0.2286 -1.5110 2.7071
C -0.3620 -1.1759 1.4117
C 0.3212 0.0453 0.7784
C 1.7511 -0.2874 0.4058
O 2.1160 -1.3618 0.0095
O 2.5605 0.7720 0.5410
C -0.4026 0.4718 -0.4546
C -0.2732 0.1649 -1.7693
C -1.3287 0.8599 -2.4447
C -2.0135 1.5264 -1.4864
O -1.4637 1.3020 -0.2604
H -0.2612 -2.0292 0.7435
H -1.4207 -0.9639 1.5499
H 0.3280 0.8774 1.4810
H 3.4395 0.4893 0.2566
H 0.4761 -0.4773 -2.1982
H -1.5427 0.8602 -3.4981
H -2.8667 2.1780 -1.5032

19
N#CC[C@@H](C(=O)O)c1ccco1 conformer 4, 0.075 eV
N -0.0473 3.1818 -0.2169
C -0.7484 2.2987 0.0355
C -1.6091 1.1672 0.3776
C -1.0527 -0.1686 -0.1374
C -1.1343 -0.2237 -1.6509
O -1.5960 0.6443 -2.3409
O -0.6697 -1.3867 -2.1334
C 0.3156 -0.4613 0.3737
C 1.5567 -0.0500 0.0169
C 2.4573 -0.6377 0.9619
C 1.6908 -1.3534 1.8178
O 0.3764 -1.2595 1.4773
H -2.5971 1.3443 -0.0428
H -1.6945 1.1195 1.4621
H -1.7045 -0.9659 0.2270
H -0.7787 -1.3497 -3.0922
H 1.7984 0.6000 -0.8058
H 3.5271 -0.5383 0.9948
H 1.9098 -1.9608 2.6757

FC(F)(F)O[C@@H]1C[C@@H]1Cc1ccccc1

| conformer | shape | energy above the lowest (eV) |
| --- | --- | --- |
| 1 | F1-C2-O5-C6 -175°; C2-O5-C6-C7 -84°; C7-C8-C9-C10 -161°; C8-C9-C10-C11 86° | 0.000 |
| 2 | F1-C2-O5-C6 61°; C2-O5-C6-C7 165°; C7-C8-C9-C10 80°; C8-C9-C10-C11 84° | 0.016 |
| 3 | F1-C2-O5-C6 -175°; C2-O5-C6-C7 -84°; C7-C8-C9-C10 83°; C8-C9-C10-C11 79° | 0.023 |